Isomers, computed (isolated molecules, 298.15 K, ±0.8 kJ/mol)

C6H8O4:

isomer               enthalpy above the lowest of these (kJ/mol)
COCC(=O)/C=C(\O)C=O  0
COCC(=O)/C=C(/O)C=O  19

C5H7BO3:

isomer              enthalpy above the lowest of these (kJ/mol)
C=C(/C=C/C=O)B(O)O  0
C=C(/C=C\C=O)B(O)O  14

C15H12FNO:

isomer                          enthalpy above the lowest of these (kJ/mol)
Nc1ccc(F)c(/C=C/c2ccccc2)c1C=O  0
Nc1ccc(F)c(/C=C\c2ccccc2)c1C=O  4